## Bonds broken and formed (calculated, isolated molecules, 298.15 K, bond dissociation enthalpies in kJ/mol, ±2 kJ/mol)

CCSc1nc(C)co1 + F -> CCF + Cc1coc(S)n1
Broken: C-S in CCSc1nc(C)co1 283.8, F-H in F 570.3
Formed: C-F in CCF 473.2, S-H in Cc1coc(S)n1 332.2
ΔH = 854.1 - 805.4 = 48.7 kJ/mol